**Bonds broken and formed, computed (gas phase, 298.15 K, bond dissociation enthalpies in kcal/mol, ±0.5 kcal/mol)**

CC(=O)c1ncon1 + hydrogen sulfide, S -> methanethiol, CS + O=Cc1ncon1
Broken: C-C in CC(=O)c1ncon1 88.8, S-H in hydrogen sulfide, S 90.9
Formed: C-S in methanethiol, CS 74.4, C-H in O=Cc1ncon1 92.6
ΔH = 179.7 - 167.0 = 12.7 kcal/mol

CC(=O)CC=CCN(C)C + hydrogen, [H][H] -> methane, C + CN(C)CC=CCC=O
Broken: C-C in CC(=O)CC=CCN(C)C 84.2, H-H in hydrogen, [H][H] 104.1
Formed: C-H in methane, C 104.7, C-H in CN(C)CC=CCC=O 89.1
ΔH = 188.3 - 193.8 = -5.5 kcal/mol